Electron affinities of radicals (computed, gas phase, 298.15 K, machine-learned potential, ±0.4 kcal/mol)

radical,anion,electron affinity (kcal/mol)
[S]c1ccnnn1,[S-]c1ccnnn1,78.9
[S]c1cn[nH]c1,[S-]c1cn[nH]c1,48.0
SC1=C[N]N=C1,Sc1cn[n-]c1,68.1
[S]c1cn[nH]n1,[S-]c1cn[nH]n1,57.7
[S]c1cnncn1,[S-]c1cnncn1,81.5
[S]c1nc[nH]n1,[S-]c1nc[nH]n1,55.7
SC1=N[N]C=N1,Sc1nc[n-]n1,74.9
[S]c1nn[nH]n1,[S-]c1nn[nH]n1,65.8
SC1=N[N]N=N1,Sc1nn[n-]n1,89.4
[S]c1nnc[nH]1,[S-]c1nnc[nH]1,65.0
SC1=NN=C[N]1,Sc1nnc[n-]1,74.9